# Acidities (calculated, gas phase, 298.15 K, ±1.9 kJ/mol)

## C=CCCC(N)(N)C#N

ion formed: atom; deprotonation enthalpy (kJ/mol)
C=CCCC([NH-])(N)C#N: N; 1550

## C=CCC(=O)OC=C

C=C[CH-]C(=O)OC=C: C; 1454

## COC1CCC(O)C1

COC1CCC([O-])C1: O; 1560

## CN(C)CC=CN

CN(C)CC=C[NH-]: N; 1561